## Computed binding of pairs of molecules (isolated molecules, best geometry found, against the relaxed molecules far apart, ±0.4 kJ/mol)

pair: interaction energy (kJ/mol)
COC (dimethyl ether) with [H][H] (hydrogen): -4
CCCC=S with CS (methanethiol): -15
C#C/C(C)=C/[SiH3] with CC=O (acetaldehyde): -16
CC(=O)O (acetic acid) with NN (hydrazine): -55

11
COC and [H][H], interaction energy -4 kJ/mol
C 0.978 -0.063 -0.816
O -0.156 0.684 -0.447
C -1.261 -0.155 -0.213
H 1.794 0.636 -0.975
H 1.258 -0.771 -0.029
H 0.798 -0.623 -1.739
H -2.101 0.477 0.056
H -1.059 -0.855 0.604
H -1.515 -0.731 -1.109
H 0.742 0.588 2.671
H 0.521 0.813 1.998

19
CCCC=S and CS, interaction energy -15 kJ/mol
C -0.092 -1.144 1.913
C 0.989 -0.082 1.779
C 0.414 1.326 1.573
C -0.281 1.440 0.258
S -1.853 1.744 0.037
H -0.775 -0.900 2.728
H -0.681 -1.230 1.001
H 0.345 -2.120 2.120
H 1.608 -0.067 2.677
H 1.649 -0.327 0.944
H -0.278 1.579 2.376
H 1.234 2.049 1.582
H 0.355 1.268 -0.610
C -0.801 -0.262 -3.158
S 0.279 -1.260 -2.102
H -0.220 0.392 -3.802
H -1.401 0.347 -2.486
H -1.455 -0.893 -3.751
H 0.963 -1.861 -3.080

21
C#C/C(C)=C/[SiH3] and CC=O, interaction energy -16 kJ/mol
C -1.567 -2.754 -0.503
C -0.608 -2.043 -0.314
C 0.537 -1.198 -0.140
C 1.511 -1.192 -1.285
C 0.680 -0.462 0.980
Si 2.083 0.718 1.323
H -2.409 -3.384 -0.648
H 1.026 -0.836 -2.194
H 1.866 -2.203 -1.484
H 2.370 -0.558 -1.078
H -0.103 -0.553 1.725
H 2.160 1.758 0.277
H 1.881 1.341 2.640
H 3.370 -0.011 1.323
C -2.404 1.350 -0.207
C -1.087 1.995 0.081
O -0.765 2.440 1.158
H -2.231 0.313 -0.502
H -2.881 1.852 -1.050
H -3.047 1.386 0.667
H -0.380 2.040 -0.767